**Computed bond dissociation enthalpy by substituent (isolated molecules, 298.15 K, from a machine-learned potential, ±0.03 eV)**

substituent: molecule; product; bond dissociation enthalpy (eV)
- ethynyl: C#CC(NC(=O)c1ccccc1)OC(C)=O; C#C[CH]OC(C)=O + [NH]C(=O)c1ccccc1; 3.643
- cyano: CC(=O)OC(C#N)NC(=O)c1ccccc1; CC(=O)O[CH]C#N + [NH]C(=O)c1ccccc1; 3.744
- amino: CC(=O)OC(N)NC(=O)c1ccccc1; CC(=O)O[CH]N + [NH]C(=O)c1ccccc1; 4.141
- chloro: CC(=O)OC(Cl)NC(=O)c1ccccc1; CC(=O)O[CH]Cl + [NH]C(=O)c1ccccc1; 4.159
- hydroxy: CC(=O)OC(O)NC(=O)c1ccccc1; CC(=O)O[CH]O + [NH]C(=O)c1ccccc1; 4.252